Deprotonation enthalpies of Nc1ccc(C[SiH2]c2ccco2)cc1 (calculated, gas phase, 298.15 K, ±2 kJ/mol):

ion formed: atom, deprotonation enthalpy (kJ/mol)
[NH-]c1ccc(C[SiH2]c2ccco2)cc1: N, 1522